Bond dissociation enthalpies, calculated (gas phase, 298.15 K, some bonds left out, machine-learned potential, ±2 kJ/mol):

**C=CCOC(=O)C(O)S**

bond: radicals formed | bond dissociation enthalpy (kJ/mol)
C-C: [CH]=C (vinyl radical) + [CH2]OC(=O)C(O)S | 419
C-O: C=CC[O] + O=[C]C(O)S | 424
C-C: C=CCO[C]=O + O[CH]S | 357
C-O: C=CCOC(=O)[CH]S + [OH] (hydroxyl radical) | 336
C-S: C=CCOC(=O)[CH]O + [SH] (sulfanyl radical) | 247
C-H: [CH]=CCOC(=O)C(O)S + [H] (hydrogen atom) | 466
C-H: C=[C]COC(=O)C(O)S + [H] (hydrogen atom) | 460
C-H: C=C[CH]OC(=O)C(O)S + [H] (hydrogen atom) | 355
C-H: C=CCOC(=O)[C](O)S + [H] (hydrogen atom) | 342
O-H: C=CCOC(=O)C([O])S + [H] (hydrogen atom) | 447
S-H: C=CCOC(=O)C(O)[S] + [H] (hydrogen atom) | 370

**CC(O)C(=O)OCCO**

C-C: [CH3] (methyl radical) + O=C([CH]O)OCCO | 318
C-O: C[CH]C(=O)OCCO + [OH] (hydroxyl radical) | 372
C-C: C[CH]O + O=[C]OCCO | 377
C-O: CC(O)[C]=O + [O]CCO | 422
C-O: CC(O)C([O])=O + [CH2]CO | 387
C-C: [CH2]OC(=O)C(C)O + [CH2]O | 366
C-O: [CH2]COC(=O)C(C)O + [OH] (hydroxyl radical) | 399
C-H: [CH2]C(O)C(=O)OCCO + [H] (hydrogen atom) | 430
C-H: C[C](O)C(=O)OCCO + [H] (hydrogen atom) | 342
O-H: CC([O])C(=O)OCCO + [H] (hydrogen atom) | 461
C-H: CC(O)C(=O)O[CH]CO + [H] (hydrogen atom) | 417
C-H: CC(O)C(=O)OC[CH]O + [H] (hydrogen atom) | 382
O-H: CC(O)C(=O)OCC[O] + [H] (hydrogen atom) | 447